Calculated reaction enthalpies from bond strengths (gas phase, 298.15 K, bond dissociation enthalpies in kJ/mol, ±3 kJ/mol)

COC(=O)CN(C)C(=O)CC(C)(C)C + Cl -> CN(CC(=O)OCCl)C(=O)CC(C)(C)C + [H][H]
Broken: C-H in COC(=O)CN(C)C(=O)CC(C)(C)C 417.6, Cl-H in Cl 431.1
Formed: C-Cl in CN(CC(=O)OCCl)C(=O)CC(C)(C)C 343.6, H-H in [H][H] 435.4
ΔH = 848.7 - 779.0 = 69.7 kJ/mol